**Enthalpies of homolysis, calculated (isolated molecules, 298.15 K, ±0.02 eV)**

N#Cc1ccncc1C=O:

bond: radicals formed | enthalpy of homolysis (eV)
C-C: [C]#N + O=Cc1[c]ccnc1 | 5.616
C-C: N#Cc1[c]cncc1 + [CH]=O (formyl radical) | 4.244
C-H: N#Cc1[c]cncc1C=O + [H] (hydrogen atom) | 5.001
C-H: N#Cc1c[c]ncc1C=O + [H] (hydrogen atom) | 4.702
C-H: N#Cc1ccn[c]c1C=O + [H] (hydrogen atom) | 4.744
C-H: N#Cc1ccncc1[C]=O + [H] (hydrogen atom) | 3.975

N#CCC=CCl:

C-C: [C]#N + [CH2]C=CCl | 4.470
C-C: [CH2]C#N + [CH]=CCl | 4.073
C-Cl: [CH]=CCC#N + [Cl] (chlorine atom) | 4.126
C-H: N#C[CH]C=CCl + [H] (hydrogen atom) | 3.496
C-H: N#CC[C]=CCl + [H] (hydrogen atom) | 4.827
C-H: N#CCC=[C]Cl + [H] (hydrogen atom) | 4.759

CSC1CC(S)C(=O)O1:

C-S: [CH3] (methyl radical) + O=C1OC([S])CC1S | 3.265
C-S: C[S] + O=C1O[CH]CC1S | 3.155
C-S: CSC1C[CH]C(=O)O1 + [SH] (sulfanyl radical) | 2.950
C-H: [CH2]SC1CC(S)C(=O)O1 + [H] (hydrogen atom) | 4.146
C-H: CS[C]1CC(S)C(=O)O1 + [H] (hydrogen atom) | 4.066
C-H: CSC1[CH]C(S)C(=O)O1 + [H] (hydrogen atom) | 4.289
C-H: CSC1C[C](S)C(=O)O1 + [H] (hydrogen atom) | 3.625
S-H: CSC1CC([S])C(=O)O1 + [H] (hydrogen atom) | 3.779

CCc1ccnc(Cl)c1:

C-C: [CH3] (methyl radical) + [CH2]c1ccnc(Cl)c1 | 3.425
C-C: [CH2]C (ethyl radical) + Clc1c[c]ccn1 | 4.472
C-Cl: CCc1c[c]ncc1 + [Cl] (chlorine atom) | 4.037
C-H: [CH2]Cc1ccnc(Cl)c1 + [H] (hydrogen atom) | 4.426
C-H: C[CH]c1ccnc(Cl)c1 + [H] (hydrogen atom) | 3.823
C-H: CCc1[c]cnc(Cl)c1 + [H] (hydrogen atom) | 4.950
C-H: CCc1c[c]nc(Cl)c1 + [H] (hydrogen atom) | 4.695
C-H: CCc1[c]c(Cl)ncc1 + [H] (hydrogen atom) | 4.960

C[Si](C)(C)CCC(Br)CCl:

C-Si: [CH3] (methyl radical) + C[Si](C)CCC(Br)CCl | 4.040
C-Si: C[Si](C)C + [CH2]CC(Br)CCl | 3.935
C-C: [CH2][Si](C)(C)C + [CH2]C(Br)CCl | 3.718
C-C: [CH2]C[Si](C)(C)C + ClC[CH]Br | 3.792
C-Br: C[Si](C)(C)CC[CH]CCl + [Br] (bromine atom) | 3.049
C-C: C[Si](C)(C)CC[CH]Br + [CH2]Cl | 3.824
C-Cl: [CH2]C(Br)CC[Si](C)(C)C + [Cl] (chlorine atom) | 3.575
C-H: [CH2][Si](C)(C)CCC(Br)CCl + [H] (hydrogen atom) | 4.390
C-H: C[Si](C)(C)[CH]CC(Br)CCl + [H] (hydrogen atom) | 4.232
C-H: C[Si](C)(C)C[CH]C(Br)CCl + [H] (hydrogen atom) | 4.061
C-H: C[Si](C)(C)CC[C](Br)CCl + [H] (hydrogen atom) | 4.193
C-H: C[Si](C)(C)CCC(Br)[CH]Cl + [H] (hydrogen atom) | 4.171

O=[N+]([O-])c1cscc1F:

C-F: O=[N+]([O-])c1[c]csc1 + [F] (fluorine atom) | 5.325
C-H: O=[N+]([O-])c1[c]scc1F + [H] (hydrogen atom) | 5.235
C-H: O=[N+]([O-])c1cs[c]c1F + [H] (hydrogen atom) | 5.230
C-N: O=[N+][O-] + Fc1[c]csc1 | 3.082